Proton affinities (computed, isolated molecules, 298.15 K, machine-learned potential, ±2 kJ/mol)

**CC(C)(C)C1CCCC(CN)O1**

ion formed: atom, proton affinity (kJ/mol)
CC(C)(C)C1CCCC(C[NH3+])O1: N, 951
CC(C)(C)C1CCCC(CN)[OH+]1: O, 913

**CC(C)(C)C1CCCC(CO)O1**

CC(C)(C)C1CCCC(CO)[OH+]1: O, 880

**CC(C)(C)C1CCCC(F)O1**

CC(C)(C)C1CCCC(F)[OH+]1: O, 823

**CC(C)(C)C1CCCC(N)O1**

CC(C)(C)C1CCCC([NH3+])O1: N, 918

**CC(C)(C)C1CCCC(O)O1**

CC(C)(C)C1CCCC(O)[OH+]1: O, 857

**CC(C)(C)C1CCCC(S(C)(=O)=O)O1**

CC(C)(C)C1CCCC(S(C)(=O)=[OH+])O1: O, 839
CC(C)(C)C1CCCC(S(C)(=O)=O)[OH+]1: O, 834

**CC(C)(C)C1CCCC(S)O1**

CC(C)(C)C1CCCC(S)[OH+]1: O, 854

**CC(C)C1CCCC(Br)O1**

CC(C)C1CCCC(Br)[OH+]1: O, 810

**CC(C)C1CCCC(C(C)C)O1**

CC(C)C1CCCC(C(C)C)[OH+]1: O, 871

**CC(C)C1CCCC(C(F)(F)F)O1**

CC(C)C1CCCC(C(F)(F)F)[OH+]1: O, 814

**CC(C)C1CCCC(CO)O1**

CC(C)C1CCCC(CO)[OH+]1: O, 878

**CC(C)C1CCCC(Cc2ccccc2)O1**

CC(C)C1CCCC(Cc2ccccc2)[OH+]1: O, 874